Computed bonds broken and formed (isolated molecules, 298.15 K, bond dissociation enthalpies in kJ/mol, ±2 kJ/mol):

CC1CCCC(S)C1 + ammonia (N) -> NCC1CCCC(S)C1 + hydrogen ([H][H])
Broken: C-H in CC1CCCC(S)C1 425.9, N-H in ammonia (N) 448.6
Formed: C-N in NCC1CCCC(S)C1 357.8, H-H in hydrogen ([H][H]) 435.4
ΔH = 874.5 - 793.2 = 81.3 kJ/mol